## Conformers, computed (gas phase, atoms numbered as in the SMILES, hydrogens last, machine-learned potential, ±0.4 kJ/mol)

### C[C@@H]([C@H]1CC[C@@]2(C)CCC[C@@H]12)[C@H]1CCCCN1

{"conformer": "1", "shape": "C1-C2-C3-C4 176°; C1-C2-C12-C13 31°; C2 on C12 equatorial", "energy_above_the_lowest_kj_per_mol": 0.00}
{"conformer": "2", "shape": "C1-C2-C3-C4 -163°; C1-C2-C12-C13 41°; C2 on C12 equatorial", "energy_above_the_lowest_kj_per_mol": 6.72}
{"conformer": "3", "shape": "C1-C2-C3-C4 -174°; C1-C2-C12-C13 157°; C2 on C12 equatorial", "energy_above_the_lowest_kj_per_mol": 9.58}
{"conformer": "4", "shape": "C1-C2-C3-C4 -56°; C1-C2-C12-C13 52°; C2 on C12 equatorial", "energy_above_the_lowest_kj_per_mol": 13.25}
{"conformer": "5", "shape": "C1-C2-C3-C4 179°; C1-C2-C12-C13 -67°", "energy_above_the_lowest_kj_per_mol": 15.08}

### C[C@@H]([C@H]1CC[C@@]2(C)CCC[C@H]12)[C@@H]1CCCCN1

{"conformer": "1", "shape": "C1-C2-C3-C4 -174°; C1-C2-C12-C13 68°; C2 on C12 equatorial", "energy_above_the_lowest_kj_per_mol": 0.00}
{"conformer": "2", "shape": "C1-C2-C3-C4 -164°; C1-C2-C12-C13 -66°; C2 on C12 equatorial", "energy_above_the_lowest_kj_per_mol": 7.92}
{"conformer": "3", "shape": "C1-C2-C3-C4 50°; C1-C2-C12-C13 62°; C2 on C12 equatorial", "energy_above_the_lowest_kj_per_mol": 8.28}
{"conformer": "4", "shape": "C1-C2-C3-C4 -80°; C1-C2-C12-C13 65°; C2 on C12 equatorial", "energy_above_the_lowest_kj_per_mol": 9.49}
{"conformer": "5", "shape": "C1-C2-C3-C4 -82°; C1-C2-C12-C13 -69°; C2 on C12 equatorial", "energy_above_the_lowest_kj_per_mol": 10.96}

### C[C@@H]([C@@H]1CCCCNCN1)[C@]1(F)OCC[C@H]2Cc3sccc3N[C@H]21

{"conformer": "1", "shape": "C1-C2-C3-C4 63°; C1-C2-C11-F12 66°; C2 on C11 equatorial; F12 on C11 axial; C17 on C16 axial; N23 on C24 equatorial", "energy_above_the_lowest_kj_per_mol": 0.00}
{"conformer": "2", "shape": "C1-C2-C3-C4 -17°; C1-C2-C11-F12 60°; C2 on C11 equatorial; F12 on C11 axial; C17 on C16 axial; N23 on C24 equatorial", "energy_above_the_lowest_kj_per_mol": 4.96}
{"conformer": "3", "shape": "C1-C2-C3-C4 56°; C1-C2-C11-F12 67°; C2 on C11 equatorial; F12 on C11 axial; C17 on C16 axial; N23 on C24 equatorial", "energy_above_the_lowest_kj_per_mol": 9.00}
{"conformer": "4", "shape": "C1-C2-C3-C4 -25°; C1-C2-C11-F12 62°; C2 on C11 equatorial; F12 on C11 axial; C17 on C16 axial; N23 on C24 equatorial; hydrogen bond N23-H···N10 2.29 Å", "energy_above_the_lowest_kj_per_mol": 10.50}
{"conformer": "5", "shape": "C1-C2-C3-C4 -31°; C1-C2-C11-F12 60°; hydrogen bond N23-H···N10 2.09 Å", "energy_above_the_lowest_kj_per_mol": 13.50}

### C[C@@H]([C@@H]1CCCCS1)N1CCNC1

{"conformer": "1", "shape": "C1-C2-C3-C4 59°; C1-C2-N9-C10 174°; C2 on C3 equatorial", "energy_above_the_lowest_kj_per_mol": 0.00}
{"conformer": "2", "shape": "C1-C2-C3-C4 -150°; C1-C2-N9-C10 172°; C2 on C3 equatorial", "energy_above_the_lowest_kj_per_mol": 7.48}
{"conformer": "3", "shape": "C1-C2-C3-C4 -69°; C1-C2-N9-C10 -79°; C2 on C3 equatorial", "energy_above_the_lowest_kj_per_mol": 14.82}
{"conformer": "4", "shape": "C1-C2-C3-C4 -12°; C1-C2-N9-C10 170°; C2 on C3 equatorial", "energy_above_the_lowest_kj_per_mol": 15.27}
{"conformer": "5", "shape": "C1-C2-C3-C4 52°; C1-C2-N9-C10 58°", "energy_above_the_lowest_kj_per_mol": 19.94}

### C[C@@H]([C@H]1CCCCS1)N1CCNC1

{"conformer": "1", "shape": "C1-C2-C3-C4 -55°; C1-C2-N9-C10 62°; C2 on C3 equatorial", "energy_above_the_lowest_kj_per_mol": 0.00}
{"conformer": "2", "shape": "C1-C2-C3-C4 -179°; C1-C2-N9-C10 -55°; C2 on C3 equatorial", "energy_above_the_lowest_kj_per_mol": 5.49}
{"conformer": "3", "shape": "C1-C2-C3-C4 -178°; C1-C2-N9-C10 73°; C2 on C3 equatorial", "energy_above_the_lowest_kj_per_mol": 6.31}
{"conformer": "4", "shape": "C1-C2-C3-C4 -72°; C1-C2-N9-C10 77°; C2 on C3 equatorial", "energy_above_the_lowest_kj_per_mol": 12.13}
{"conformer": "5", "shape": "C1-C2-C3-C4 -83°; C1-C2-N9-C10 161°; C2 on C3 equatorial", "energy_above_the_lowest_kj_per_mol": 12.19}

### C[C@@H]([C@H]1CCCN1)N(/C=N/O)S(=O)(=O)c1cc2nonc2nn1

{"conformer": "1", "shape": "C1-C2-C3-C4 -80°; C1-C2-N8-C9 156°; C2-N8-C9-N10 -5°; C9-N10-O11-H37 180°; C2-N8-S12-O13 179°", "energy_above_the_lowest_kj_per_mol": 0.00}
{"conformer": "2", "shape": "C1-C2-C3-C4 -72°; C1-C2-N8-C9 129°; C2-N8-C9-N10 -1°; C9-N10-O11-H37 -179°; C2-N8-S12-O13 30°", "energy_above_the_lowest_kj_per_mol": 4.97}
{"conformer": "3", "shape": "C1-C2-C3-C4 -64°; C1-C2-N8-C9 156°; C2-N8-C9-N10 -5°; C9-N10-O11-H37 -180°; C2-N8-S12-O13 40°", "energy_above_the_lowest_kj_per_mol": 7.06}
{"conformer": "4", "shape": "C1-C2-C3-C4 -74°; C1-C2-N8-C9 -51°; C2-N8-C9-N10 137°; C9-N10-O11-H37 -180°; C2-N8-S12-O13 149°", "energy_above_the_lowest_kj_per_mol": 11.66}
{"conformer": "5", "shape": "C1-C2-C3-C4 -53°; C1-C2-N8-C9 -37°; C2-N8-C9-N10 -22°; C9-N10-O11-H37 178°; C2-N8-S12-O13 -13°; hydrogen bond N7-H···N10 2.18 Å", "energy_above_the_lowest_kj_per_mol": 16.33}